Electron affinities of radicals, computed (isolated molecules, 298.15 K, from a machine-learned potential, ±0.02 eV):

radical                                anion                                   electron affinity (eV)
CON1CCC[CH]C1=O                        CON1CCC[CH-]C1=O                        1.470
CON1CCC(c2ccccc2)[CH]C1=O              CON1CCC(c2ccccc2)[CH-]C1=O              1.857
CS(=O)(=O)[C]1CCN(Cc2ccccc2)C(=O)C1    CS(=O)(=O)[C-]1CCN(Cc2ccccc2)C(=O)C1    2.107
CS(=O)(=O)[C]1CCN(CN)C(=O)C1           CS(=O)(=O)[C-]1CCN(CN)C(=O)C1           2.267
CS(=O)(=O)C1[CH]C(=O)N(Cc2ccccc2)CC1   CS(=O)(=O)C1[CH-]C(=O)N(Cc2ccccc2)CC1   2.327
CS(=O)(=O)C1[CH]C(=O)N(CN)CC1          CS(=O)(=O)C1[CH-]C(=O)N(CN)CC1          2.340
CS(=O)(=O)[C]1CCN(C=O)C(=O)C1          CS(=O)(=O)[C-]1CCN(C=O)C(=O)C1          2.449
CS(=O)(=O)[C]1CCN(Cl)C(=O)C1           CS(=O)(=O)[C-]1CCN(Cl)C(=O)C1           2.449
CS(=O)(=O)[C]1CCN(F)C(=O)C1            CS(=O)(=O)[C-]1CCN(F)C(=O)C1            2.509
[CH2]S(=O)(=O)C1CCN(Cc2ccccc2)C(=O)C1  [CH2-]S(=O)(=O)C1CCN(Cc2ccccc2)C(=O)C1  2.580
CS(=O)(=O)C1[CH]C(=O)N(Cl)CC1          CS(=O)(=O)C1[CH-]C(=O)N(Cl)CC1          2.582
CS(=O)(=O)C1[CH]C(=O)N(F)CC1           CS(=O)(=O)C1[CH-]C(=O)N(F)CC1           2.601
[CH2]S(=O)(=O)C1CCN(CN)C(=O)C1         [CH2-]S(=O)(=O)C1CCN(CN)C(=O)C1         2.618
CS(=O)(=O)[C]1CCN(C#N)C(=O)C1          CS(=O)(=O)[C-]1CCN(C#N)C(=O)C1          2.682
[CH2]S(=O)(=O)C1CCN(Cl)C(=O)C1         [CH2-]S(=O)(=O)C1CCN(Cl)C(=O)C1         2.781
[CH2]S(=O)(=O)C1CCN(F)C(=O)C1          [CH2-]S(=O)(=O)C1CCN(F)C(=O)C1          2.826
[CH2]S(=O)(=O)C1CCN(C=O)C(=O)C1        [CH2-]S(=O)(=O)C1CCN(C=O)C(=O)C1        2.851
CS(=O)(=O)C1[CH]C(=O)N(C=O)CC1         CS(=O)(=O)C1[CH-]C(=O)N(C=O)CC1         2.914
[CH2]S(=O)(=O)C1CCN(C#N)C(=O)C1        [CH2-]S(=O)(=O)C1CCN(C#N)C(=O)C1        2.955
CS(=O)(=O)C1[CH]C(=O)N(C#N)CC1         CS(=O)(=O)C1[CH-]C(=O)N(C#N)CC1         2.971